Vibrations, computed (isolated molecules, harmonic):

CO[C@@H]1N[C@]2(C(=O)O)CCO[C@@H]2N1C(N)=O, C8H13N3O5

Harmonic vibrations (cm^-1): 38, 54, 71, 93, 113, 132, 150, 172, 211, 222, 241, 296, 345, 361, 415, 444, 462, 508, 525, 538, 572, 578, 643, 664, 691, 730, 757, 779, 800, 854, 889, 918, 924, 971, 982, 996, 1011, 1075, 1097, 1111, 1132, 1139, 1143, 1161, 1185, 1196, 1226, 1233, 1258, 1272, 1284, 1321, 1352, 1378, 1390, 1399, 1409, 1423, 1450, 1455, 1482, 1490, 1499, 1513, 1526, 1639, 1774, 1842, 3031, 3061, 3082, 3085, 3101, 3111, 3140, 3151, 3155, 3539, 3548, 3570, 3702
Zero-point energy: 147.6 kcal/mol
Entropy at 298.15 K (vibrations below 60 cm^-1 counted as 60): 505.3 J/(mol K)
Rotational constants (GHz): 0.813, 0.441, 0.420

CO[C@@H]1N[C@@]2(F)C[C@@](CSC)(P(C)C)[C@@H](C)[C@@]23CCN[C@H]13, C15H28FN2OPS

Harmonic vibrations (cm^-1): 39, 64, 67, 80, 90, 105, 126, 145, 166, 169, 176, 188, 194, 202, 214, 229, 238, 244, 261, 267, 282, 288, 298, 304, 311, 334, 361, 383, 405, 426, 451, 467, 534, 548, 584, 609, 627, 646, 688, 693, 722, 736, 741, 746, 770, 782, 808, 817, 831, 848, 868, 884, 898, 909, 920, 930, 937, 956, 968, 976, 981, 995, 1001, 1019, 1029, 1050, 1057, 1080, 1118, 1136, 1138, 1159, 1172, 1184, 1203, 1206, 1223, 1225, 1239, 1243, 1264, 1277, 1280, 1295, 1315, 1320, 1331, 1333, 1343, 1357, 1359, 1371, 1404, 1408, 1415, 1434, 1447, 1464, 1469, 1476, 1477, 1480, 1480, 1490, 1491, 1494, 1496, 1498, 1509, 1515, 1523, 1540, 1574, 2998, 3010, 3029, 3033, 3035, 3037, 3039, 3040, 3062, 3063, 3065, 3074, 3096, 3101, 3112, 3113, 3119, 3124, 3125, 3126, 3129, 3132, 3142, 3144, 3144, 3153, 3499, 3553
Zero-point energy: 266.2 kcal/mol
Entropy at 298.15 K (vibrations below 60 cm^-1 counted as 60): 647.3 J/(mol K)
Rotational constants (GHz): 0.401, 0.216, 0.167